# Computed electron affinities of radicals (gas phase, 298.15 K, ±1.9 kJ/mol)

{"radical": "[NH]C1CCC1=O", "anion": "[NH-]C1CCC1=O", "electron_affinity_kj_per_mol": 119}
{"radical": "N[C]1CCC1=O", "anion": "N[C-]1CCC1=O", "electron_affinity_kj_per_mol": 110}
{"radical": "NC1C[CH]C1=O", "anion": "NC1C[CH-]C1=O", "electron_affinity_kj_per_mol": 187}
{"radical": "[O]C(=O)CC1CCC1=O", "anion": "O=C([O-])CC1CCC1=O", "electron_affinity_kj_per_mol": 361}
{"radical": "O=C(O)[CH]C1CCC1=O", "anion": "O=C(O)[CH-]C1CCC1=O", "electron_affinity_kj_per_mol": 198}
{"radical": "O=C(O)CC1C[CH]C1=O", "anion": "O=C(O)CC1C[CH-]C1=O", "electron_affinity_kj_per_mol": 247}